Calculated reaction enthalpies from bond strengths (gas phase, 298.15 K, bond dissociation enthalpies in kcal/mol, ±0.5 kcal/mol)

CO[SiH2]CF + O -> COO + FC[SiH3]
Broken: O-Si in CO[SiH2]CF 114.7, O-H in O 118.6
Formed: O-O in COO 44.1, Si-H in FC[SiH3] 92.4
ΔH = 233.3 - 136.5 = 96.8 kcal/mol

C=CC(C)O + CCl -> C=CC(O)CC + Cl
Broken: C-H in C=CC(C)O 102.9, C-Cl in CCl 83.6
Formed: C-C in C=CC(O)CC 90.9, H-Cl in Cl 103.0
ΔH = 186.5 - 193.9 = -7.4 kcal/mol

CCNC(=O)COC + OO -> CCNC(=O)O + COCO
Broken: C-C in CCNC(=O)COC 85.3, O-O in OO 50.1
Formed: C-O in CCNC(=O)O 109.3, C-O in COCO 97.7
ΔH = 135.4 - 207.0 = -71.6 kcal/mol

CCN=CCC(=O)OC + [H][H] -> COC=O + CC=NCC
Broken: C-C in CCN=CCC(=O)OC 81.9, H-H in [H][H] 104.1
Formed: C-H in COC=O 99.4, C-H in CC=NCC 91.1
ΔH = 186.0 - 190.5 = -4.5 kcal/mol